**Calculated bond strengths (gas phase, 298.15 K, some bonds left out, from a machine-learned potential, ±2 kJ/mol)**

COCC(=O)NCCN:

{"bond": "C-O", "radicals_formed": "methyl radical, [CH3] + NCCNC(=O)C[O]", "bond_dissociation_enthalpy_kj_per_mol": 346}
{"bond": "C-O", "radicals_formed": "methoxy radical, C[O] + [CH2]C(=O)NCCN", "bond_dissociation_enthalpy_kj_per_mol": 344}
{"bond": "C-C", "radicals_formed": "[CH2]OC + NCCN[C]=O", "bond_dissociation_enthalpy_kj_per_mol": 352}
{"bond": "C-N", "radicals_formed": "COC[C]=O + [NH]CCN", "bond_dissociation_enthalpy_kj_per_mol": 413}
{"bond": "C-N", "radicals_formed": "COCC([NH])=O + [CH2]CN", "bond_dissociation_enthalpy_kj_per_mol": 421}
{"bond": "C-C", "radicals_formed": "[CH2]NC(=O)COC + [CH2]N", "bond_dissociation_enthalpy_kj_per_mol": 320}
{"bond": "C-N", "radicals_formed": "[CH2]CNC(=O)COC + amino radical, [NH2]", "bond_dissociation_enthalpy_kj_per_mol": 364}
{"bond": "C-H", "radicals_formed": "[CH2]OCC(=O)NCCN + hydrogen atom, [H]", "bond_dissociation_enthalpy_kj_per_mol": 406}
{"bond": "C-H", "radicals_formed": "CO[CH]C(=O)NCCN + hydrogen atom, [H]", "bond_dissociation_enthalpy_kj_per_mol": 373}
{"bond": "N-H", "radicals_formed": "COCC(=O)[N]CCN + hydrogen atom, [H]", "bond_dissociation_enthalpy_kj_per_mol": 463}
{"bond": "C-H", "radicals_formed": "COCC(=O)N[CH]CN + hydrogen atom, [H]", "bond_dissociation_enthalpy_kj_per_mol": 384}
{"bond": "C-H", "radicals_formed": "COCC(=O)NC[CH]N + hydrogen atom, [H]", "bond_dissociation_enthalpy_kj_per_mol": 379}
{"bond": "N-H", "radicals_formed": "COCC(=O)NCC[NH] + hydrogen atom, [H]", "bond_dissociation_enthalpy_kj_per_mol": 420}

C#CC1CCC=C1CC#N:

{"bond": "C-C", "radicals_formed": "[C]#C + N#CCC1=CCC[CH]1", "bond_dissociation_enthalpy_kj_per_mol": 463}
{"bond": "C-C", "radicals_formed": "C#CC1[C]=CCC1 + [CH2]C#N", "bond_dissociation_enthalpy_kj_per_mol": 421}
{"bond": "C-C", "radicals_formed": "C#CC1CCC=C1[CH2] + [C]#N", "bond_dissociation_enthalpy_kj_per_mol": 446}
{"bond": "C-H", "radicals_formed": "[C]#CC1CCC=C1CC#N + hydrogen atom, [H]", "bond_dissociation_enthalpy_kj_per_mol": 558}
{"bond": "C-H", "radicals_formed": "C#C[C]1CCC=C1CC#N + hydrogen atom, [H]", "bond_dissociation_enthalpy_kj_per_mol": 320}
{"bond": "C-H", "radicals_formed": "C#CC1[CH]CC=C1CC#N + hydrogen atom, [H]", "bond_dissociation_enthalpy_kj_per_mol": 412}
{"bond": "C-H", "radicals_formed": "C#CC1C[CH]C=C1CC#N + hydrogen atom, [H]", "bond_dissociation_enthalpy_kj_per_mol": 358}
{"bond": "C-H", "radicals_formed": "C#CC1CC[C]=C1CC#N + hydrogen atom, [H]", "bond_dissociation_enthalpy_kj_per_mol": 481}
{"bond": "C-H", "radicals_formed": "C#CC1CCC=C1[CH]C#N + hydrogen atom, [H]", "bond_dissociation_enthalpy_kj_per_mol": 341}

NC1CC(F)CO1:

{"bond": "C-N", "radicals_formed": "amino radical, [NH2] + FC1C[CH]OC1", "bond_dissociation_enthalpy_kj_per_mol": 372}
{"bond": "C-F", "radicals_formed": "NC1C[CH]CO1 + fluorine atom, [F]", "bond_dissociation_enthalpy_kj_per_mol": 474}
{"bond": "N-H", "radicals_formed": "[NH]C1CC(F)CO1 + hydrogen atom, [H]", "bond_dissociation_enthalpy_kj_per_mol": 432}
{"bond": "C-H", "radicals_formed": "N[C]1CC(F)CO1 + hydrogen atom, [H]", "bond_dissociation_enthalpy_kj_per_mol": 397}
{"bond": "C-H", "radicals_formed": "NC1[CH]C(F)CO1 + hydrogen atom, [H]", "bond_dissociation_enthalpy_kj_per_mol": 421}
{"bond": "C-H", "radicals_formed": "NC1C[C](F)CO1 + hydrogen atom, [H]", "bond_dissociation_enthalpy_kj_per_mol": 423}
{"bond": "C-H", "radicals_formed": "NC1CC(F)[CH]O1 + hydrogen atom, [H]", "bond_dissociation_enthalpy_kj_per_mol": 386}

CCC(=O)Nc1cccc(C(C)C)c1:

{"bond": "C-C", "radicals_formed": "methyl radical, [CH3] + [CH2]C(=O)Nc1cccc(C(C)C)c1", "bond_dissociation_enthalpy_kj_per_mol": 361}
{"bond": "C-C", "radicals_formed": "ethyl radical, [CH2]C + CC(C)c1cccc(N[C]=O)c1", "bond_dissociation_enthalpy_kj_per_mol": 363}
{"bond": "C-N", "radicals_formed": "CC[C]=O + CC(C)c1cccc([NH])c1", "bond_dissociation_enthalpy_kj_per_mol": 348}
{"bond": "C-N", "radicals_formed": "CCC([NH])=O + CC(C)c1c[c]ccc1", "bond_dissociation_enthalpy_kj_per_mol": 459}
{"bond": "C-C", "radicals_formed": "CCC(=O)Nc1c[c]ccc1 + isopropyl radical, C[CH]C", "bond_dissociation_enthalpy_kj_per_mol": 423}
{"bond": "C-C", "radicals_formed": "C[CH]c1cccc(NC(=O)CC)c1 + methyl radical, [CH3]", "bond_dissociation_enthalpy_kj_per_mol": 321}
{"bond": "C-H", "radicals_formed": "[CH2]CC(=O)Nc1cccc(C(C)C)c1 + hydrogen atom, [H]", "bond_dissociation_enthalpy_kj_per_mol": 425}
{"bond": "C-H", "radicals_formed": "C[CH]C(=O)Nc1cccc(C(C)C)c1 + hydrogen atom, [H]", "bond_dissociation_enthalpy_kj_per_mol": 390}
{"bond": "N-H", "radicals_formed": "CCC(=O)[N]c1cccc(C(C)C)c1 + hydrogen atom, [H]", "bond_dissociation_enthalpy_kj_per_mol": 402}
{"bond": "C-H", "radicals_formed": "CCC(=O)Nc1[c]ccc(C(C)C)c1 + hydrogen atom, [H]", "bond_dissociation_enthalpy_kj_per_mol": 473}
{"bond": "C-H", "radicals_formed": "CCC(=O)Nc1c[c]cc(C(C)C)c1 + hydrogen atom, [H]", "bond_dissociation_enthalpy_kj_per_mol": 471}
{"bond": "C-H", "radicals_formed": "CCC(=O)Nc1cc[c]c(C(C)C)c1 + hydrogen atom, [H]", "bond_dissociation_enthalpy_kj_per_mol": 473}
{"bond": "C-H", "radicals_formed": "CCC(=O)Nc1cccc([C](C)C)c1 + hydrogen atom, [H]", "bond_dissociation_enthalpy_kj_per_mol": 364}
{"bond": "C-H", "radicals_formed": "[CH2]C(C)c1cccc(NC(=O)CC)c1 + hydrogen atom, [H]", "bond_dissociation_enthalpy_kj_per_mol": 426}
{"bond": "C-H", "radicals_formed": "CCC(=O)Nc1[c]c(C(C)C)ccc1 + hydrogen atom, [H]", "bond_dissociation_enthalpy_kj_per_mol": 471}

OC1CCCC(C2CC2)O1:

{"bond": "C-O", "radicals_formed": "hydroxyl radical, [OH] + [CH]1CCCC(C2CC2)O1", "bond_dissociation_enthalpy_kj_per_mol": 417}
{"bond": "C-C", "radicals_formed": "OC1CCC[CH]O1 + [CH]1CC1", "bond_dissociation_enthalpy_kj_per_mol": 409}
{"bond": "O-H", "radicals_formed": "[O]C1CCCC(C2CC2)O1 + hydrogen atom, [H]", "bond_dissociation_enthalpy_kj_per_mol": 443}
{"bond": "C-H", "radicals_formed": "O[C]1CCCC(C2CC2)O1 + hydrogen atom, [H]", "bond_dissociation_enthalpy_kj_per_mol": 394}
{"bond": "C-H", "radicals_formed": "OC1[CH]CCC(C2CC2)O1 + hydrogen atom, [H]", "bond_dissociation_enthalpy_kj_per_mol": 423}
{"bond": "C-H", "radicals_formed": "OC1C[CH]CC(C2CC2)O1 + hydrogen atom, [H]", "bond_dissociation_enthalpy_kj_per_mol": 417}
{"bond": "C-H", "radicals_formed": "OC1CC[CH]C(C2CC2)O1 + hydrogen atom, [H]", "bond_dissociation_enthalpy_kj_per_mol": 421}
{"bond": "C-H", "radicals_formed": "OC1CCC[C](C2CC2)O1 + hydrogen atom, [H]", "bond_dissociation_enthalpy_kj_per_mol": 395}
{"bond": "C-H", "radicals_formed": "OC1CCCC([C]2CC2)O1 + hydrogen atom, [H]", "bond_dissociation_enthalpy_kj_per_mol": 451}
{"bond": "C-H", "radicals_formed": "OC1CCCC(C2[CH]C2)O1 + hydrogen atom, [H]", "bond_dissociation_enthalpy_kj_per_mol": 457}

CC(=O)OC(=O)C=O:

{"bond": "C-C", "radicals_formed": "methyl radical, [CH3] + O=[C]OC(=O)C=O", "bond_dissociation_enthalpy_kj_per_mol": 395}
{"bond": "C-O", "radicals_formed": "CC([O])=O + O=[C]C=O", "bond_dissociation_enthalpy_kj_per_mol": 362}
{"bond": "C-C", "radicals_formed": "CC(=O)O[C]=O + formyl radical, [CH]=O", "bond_dissociation_enthalpy_kj_per_mol": 317}
{"bond": "C-H", "radicals_formed": "[CH2]C(=O)OC(=O)C=O + hydrogen atom, [H]", "bond_dissociation_enthalpy_kj_per_mol": 413}
{"bond": "C-H", "radicals_formed": "CC(=O)OC(=O)[C]=O + hydrogen atom, [H]", "bond_dissociation_enthalpy_kj_per_mol": 374}